Reaction thermochemistry, calculated (gas phase, 298.15 K, from a machine-learned potential, ±3 kJ/mol):

| reaction | reaction enthalpy (kJ/mol) |
| --- | --- |
| NCc1cccc(C(=O)O)c1S + methylamine (CN) → CNC(=O)c1cccc(CN)c1S + water (O) | -30.0 |
| NCc1cccc(C(=O)O)c1S + methanol (CO) → COC(=O)c1cccc(CN)c1S + water (O) | -20.7 |
| ON1CCN=N1 + chlorine (ClCl) → ON1CC(Cl)N=N1 + hydrogen chloride (Cl) | -113.0 |
| ON1CCN=N1 + chlorine (ClCl) → ON1N=NCC1Cl + hydrogen chloride (Cl) | -120.1 |